Electron affinities of radicals (computed, isolated molecules, 298.15 K, machine-learned potential, ±3 kJ/mol)

| radical | anion | electron affinity (kJ/mol) |
| --- | --- | --- |
| O=C([CH]C(=O)c1ccccc1)c1ccccc1 | O=C([CH-]C(=O)c1ccccc1)c1ccccc1 | 294 |
| O=C([CH]C(=O)c1ccco1)c1ccc(Cl)cc1 | O=C([CH-]C(=O)c1ccco1)c1ccc(Cl)cc1 | 310 |
| [O]B(O)C(=O)CC(=O)c1cccs1 | O=C(CC(=O)c1cccs1)B([O-])O | 353 |
| O=C([CH]C(=O)c1ccncc1)Oc1ccccc1 | O=C([CH-]C(=O)c1ccncc1)Oc1ccccc1 | 331 |
| O=C([CH]C(=O)c1ccncc1)c1ccccc1 | O=C([CH-]C(=O)c1ccncc1)c1ccccc1 | 316 |
| O=C([CH]CO)CC(=O)C(F)F | O=C([CH-]CO)CC(=O)C(F)F | 275 |
| O=C([CH]C(=O)C(F)F)CCO | O=C([CH-]C(=O)C(F)F)CCO | 341 |
| O=C(CCO)CC(=O)[C](F)F | O=C(CCO)CC(=O)[C-](F)F | 258 |
| O=C([CH]CO)CC(=O)[N+](=O)[O-] | O=C([CH-]CO)CC(=O)[N+](=O)[O-] | 279 |
| O=C([CH]C(=O)[N+](=O)[O-])CCO | O=C([CH-]C(=O)[N+](=O)[O-])CCO | 410 |
| O=C([CH]CO)CC(=O)c1ccc(C(F)(F)F)cc1 | O=C([CH-]CO)CC(=O)c1ccc(C(F)(F)F)cc1 | 269 |
| [O]CCC(=O)CC(=O)c1ccc(C(F)(F)F)cc1 | O=C(CC[O-])CC(=O)c1ccc(C(F)(F)F)cc1 | 304 |
| O=C([CH]C(=O)c1ccc(C(F)(F)F)cc1)CCO | O=C([CH-]C(=O)c1ccc(C(F)(F)F)cc1)CCO | 342 |